Calculated positions (Å) and forces (kcal/mol/Å, ±0.2), distorted molecules. Atoms in the order of the SMILES, hydrogens last

N/N=C\C=C\C1CC1:

Energy above the relaxed shape: 206.5 kcal/mol

atom,x (Å),y (Å),z (Å),Fx (kcal/mol/Å),Fy (kcal/mol/Å),Fz (kcal/mol/Å)
N1,3.057,-0.351,1.719,-87.3,64.0,-49.0
N2,1.804,-0.355,2.582,42.0,10.4,19.1
C3,0.612,-0.285,2.090,7.4,-45.4,1.7
C4,0.231,-0.449,0.573,-803.2,27.1,556.1
C5,-1.101,-0.293,0.432,193.2,-23.4,-167.5
C6,-1.514,-0.165,-0.911,13.3,31.2,-82.8
C7,-1.503,1.080,-1.802,-100.8,-39.0,-61.1
C8,-0.578,0.008,-2.140,-65.1,-75.0,-36.6
H9,3.884,0.117,2.230,-55.8,-10.8,-19.1
H10,2.561,0.362,0.899,73.3,-48.8,57.3
H11,-0.140,-0.415,2.958,19.2,10.7,-42.1
H12,0.885,-0.437,0.259,784.8,-1.7,-450.3
H13,-1.743,-0.094,1.068,-125.1,30.3,155.0
H14,-2.305,-0.729,-1.176,-62.9,-43.0,-16.8
H15,-1.010,1.864,-1.421,23.5,75.2,28.8
H16,-2.525,1.249,-2.556,75.8,-5.7,57.3
H17,0.407,0.075,-1.890,58.0,12.5,7.3
H18,-0.794,-0.683,-3.052,9.9,31.5,42.5

Bond to hydrogen, length, relaxed length, force on H away from its neighbour:
N1–H9 1.079 1.007 -56.5
N1–H10 1.194 1.014 -98.9
C3–H11 1.156 1.084 -45.3
C4–H12 0.726 1.083 902.2
C5–H13 0.925 1.087 199.8
C6–H14 1.007 1.083 77.9
C7–H15 1.001 1.079 81.4
C7–H16 1.281 1.080 -94.9
C8–H17 1.018 1.079 58.7
C8–H18 1.164 1.079 -53.8

COC(=O)[C@@H]1C[C@H]1/C=C\N(C)C:

Energy above the relaxed shape: 24.3 kcal/mol

atom,x (Å),y (Å),z (Å),Fx (kcal/mol/Å),Fy (kcal/mol/Å),Fz (kcal/mol/Å)
C1,-1.501,-2.739,-2.699,0.0,0.3,0.1
O2,-1.805,-1.785,-1.677,-0.1,-2.0,-0.4
C3,-1.276,-0.566,-1.883,-1.7,3.2,1.3
O4,-0.591,-0.294,-2.840,0.9,-0.8,-0.7
C5,-1.612,0.362,-0.790,-0.6,-2.6,-2.5
C6,-1.642,1.835,-1.114,0.6,-0.4,1.6
C7,-0.490,1.303,-0.340,0.8,0.4,4.2
C8,-0.365,1.633,1.100,-14.5,15.4,-5.8
C9,0.459,1.119,2.034,-137.4,154.2,12.1
N10,1.271,0.215,1.985,239.4,-221.3,-25.3
C11,1.753,-0.486,0.706,-32.2,26.2,11.7
C12,2.488,0.193,2.910,-36.8,20.0,-1.0
H13,-1.956,-3.668,-2.376,-0.1,0.0,0.0
H14,-1.918,-2.418,-3.651,0.3,-0.1,0.0
H15,-0.425,-2.853,-2.805,-0.2,-0.1,-0.1
H16,-2.272,-0.013,-0.024,0.7,0.2,-0.3
H17,-1.476,2.092,-2.149,0.0,0.0,-0.8
H18,-2.374,2.425,-0.582,0.5,-0.2,-0.1
H19,0.414,1.178,-0.918,-0.3,-0.1,-1.1
H20,-1.057,2.379,1.472,0.1,-0.7,-0.9
H21,0.374,1.533,3.031,-4.8,7.4,1.8
H22,2.336,-1.386,0.893,-3.3,4.6,12.7
H23,2.360,0.194,0.096,-2.5,-0.3,3.9
H24,0.866,-0.766,0.147,1.5,-1.0,-3.5
H25,2.126,0.545,3.873,4.1,1.0,3.2
H26,2.933,-0.791,3.048,-9.8,-2.0,-7.6
H27,3.269,0.879,2.559,-4.6,-1.3,-2.6

Bond to hydrogen, length, relaxed length, force on H away from its neighbour:
C1–H13 1.084 1.084 0.0
C1–H14 1.088 1.088 -0.1
C1–H15 1.087 1.087 -0.2
C5–H16 1.078 1.078 -0.7
C6–H17 1.079 1.079 0.8
C6–H18 1.080 1.080 -0.5
C7–H19 1.080 1.080 0.3
C8–H20 1.083 1.083 -0.9
C9–H21 1.083 1.083 4.9
C11–H22 1.089 1.089 -3.4
C11–H23 1.097 1.097 -3.7
C11–H24 1.085 1.085 0.8
C12–H25 1.087 1.087 1.8
C12–H26 1.089 1.089 -3.2
C12–H27 1.097 1.097 -3.3

C#CCC[C@@H](O)[C@H](O)S:

Energy above the relaxed shape: 131.1 kcal/mol

atom,x (Å),y (Å),z (Å),Fx (kcal/mol/Å),Fy (kcal/mol/Å),Fz (kcal/mol/Å)
C1,0.580,3.265,-0.389,271.6,278.4,-218.7
C2,-0.122,2.670,0.212,-242.7,-261.9,243.2
C3,-0.952,1.499,1.100,-106.4,127.0,-283.5
C4,-0.999,0.253,0.204,-48.1,-43.6,59.3
C5,0.396,-0.421,0.203,-174.7,-85.7,8.9
O6,0.521,-0.818,1.484,149.3,-41.8,77.6
C7,0.200,-1.756,-0.484,-0.9,-32.5,-42.9
O8,1.421,-2.498,-0.476,32.6,32.1,-25.7
S9,-0.192,-1.389,-2.415,-6.9,-86.6,41.5
H10,1.280,4.177,-0.847,-55.0,-78.1,30.3
H11,-1.973,2.035,1.191,33.2,-30.0,0.4
H12,-0.590,1.358,1.927,97.6,-33.2,199.8
H13,-1.801,-0.509,0.857,55.3,39.3,-43.0
H14,-1.451,0.272,-0.794,5.3,19.0,8.1
H15,1.061,0.201,-0.152,89.8,67.6,-47.8
H16,1.571,-1.266,1.500,-105.1,38.2,8.0
H17,-0.637,-2.508,0.071,52.2,57.8,-39.6
H18,2.133,-1.984,-1.036,-53.6,-32.2,34.0
H19,-0.342,-2.889,-2.467,6.4,66.4,-9.6

Bond to hydrogen, length, relaxed length, force on H away from its neighbour:
C1–H10 1.238 1.061 -99.9
C3–H11 1.157 1.090 -43.2
C3–H12 0.914 1.089 224.6
C4–H13 1.285 1.091 -79.7
C4–H14 1.096 1.089 -9.2
C5–H15 0.977 1.099 121.5
O6–H16 1.142 0.962 -111.5
C7–H17 1.255 1.089 -87.0
O8–H18 1.042 0.962 -70.8
S9–H19 1.508 1.338 -66.3

[SiH3]C#CCc1ccc(Cl)cc1:

Energy above the relaxed shape: 213.3 kcal/mol

atom,x (Å),y (Å),z (Å),Fx (kcal/mol/Å),Fy (kcal/mol/Å),Fz (kcal/mol/Å)
Si1,-0.815,0.636,-4.211,68.8,61.6,34.5
C2,-0.839,0.965,-2.332,4.9,28.7,113.1
C3,-0.838,1.281,-1.057,-0.3,-61.1,-194.8
C4,-0.954,1.220,0.359,124.8,148.3,-35.1
C5,-0.083,0.246,0.984,44.1,116.4,-28.9
C6,-0.723,-0.663,1.494,-170.5,-354.6,87.9
C7,-0.114,-1.951,2.225,21.7,116.5,-28.6
C8,1.293,-1.723,2.536,-231.5,116.6,-137.3
Cl9,1.960,-2.770,3.341,135.8,-182.0,142.3
C10,1.957,-0.557,2.090,-466.3,68.8,-114.4
C11,1.208,0.304,1.383,120.6,173.2,-36.0
H12,-1.529,1.785,-4.754,-3.4,2.3,-7.4
H13,-1.457,-0.541,-4.518,-20.8,-44.6,-9.7
H14,0.725,0.690,-4.791,-47.5,-5.2,19.2
H15,-0.500,2.373,0.621,-21.4,-60.9,-3.0
H16,-1.919,1.392,0.551,-83.5,-12.9,40.1
H17,-1.786,-1.022,1.060,45.7,34.4,31.5
H18,-0.740,-2.814,2.539,16.9,20.5,-6.2
H19,2.692,-0.825,2.321,482.4,-78.6,119.2
H20,1.692,1.512,1.112,-20.4,-87.4,13.8

Bond to hydrogen, length, relaxed length, force on H away from its neighbour:
Si1–H12 1.458 1.473 6.2
Si1–H13 1.375 1.473 50.0
Si1–H14 1.646 1.473 -51.4
C4–H15 1.267 1.091 -63.7
C4–H16 0.999 1.090 86.2
C6–H17 1.203 1.082 -62.0
C7–H18 1.111 1.079 -27.2
C10–H19 0.816 1.080 494.2
C11–H20 1.329 1.082 -89.7